**Enthalpies of isomers (computed, gas phase, 298.15 K)**

C17H21N5O2 (±0.3 kcal/mol):

isomer: relative enthalpy (kcal/mol)
C[C@@H]1C[C@@H]1NC(=O)Nc1ccnc2ccc(C(N)=O)c(N(C)C)c12: 0.2
C[C@@H]1C[C@H]1NC(=O)Nc1ccnc2ccc(C(N)=O)c(N(C)C)c12: 0.0

C11H14O3S (±0.2 kcal/mol):

Cc1ccc(/C=C(/O)CS(C)(=O)=O)cc1: 1.9
Cc1ccc(/C=C(\O)CS(C)(=O)=O)cc1: 0.0

C14H18N4O2S (±0.3 kcal/mol):

N[C@@H]1C[C@@H]2CCN[C@@]2(/C=C\c2ccc([N+](=O)[O-])c(S)c2)N1: 17.4
N[C@@H]1C[C@@H]2CCN[C@@]2(/C=C/c2ccc([N+](=O)[O-])c(S)c2)N1: 14.7
N[C@@H]1C[C@@H]2CCN[C@]2(/C=C\c2ccc([N+](=O)[O-])c(S)c2)N1: 4.4
N[C@@H]1C[C@@H]2CCN[C@]2(/C=C/c2ccc([N+](=O)[O-])c(S)c2)N1: 0.0

C8H12O4S (±0.2 kcal/mol):

C=C/C=C(/COC)C(=O)S(C)(=O)=O: 2.3
C=C/C=C(\COC)C(=O)S(C)(=O)=O: 0.0

C9H16N6OS (±0.7 kcal/mol):

CS[C@@]1(N)CC[C@@H]1N(CC(C)=O)c1nnn[nH]1: 24.6
C(C[C@@H]1CC[C@@H]2NCS[C@@H]2N1)Oc1nn[nH]n1: 18.3
NN[C@@H]1C[C@H](Cc2cn[nH]n2)S[C@@H](C(N)=O)C1: 0.0

C6H7N3O4 (±0.6 kcal/mol):

O=[N+]([O-])c1cc(NO)ccc1NO: 157.0
CC(=O)n1cc(CO)c([N+](=O)[O-])n1: 97.9
CC(=O)COC(=O)CC(=O)N=[N+]=[N-]: 54.0
[N-]=[N+]=NC(=O)[C@@H]1C[C@H](C(=O)O)CO1: 51.9
COC(=O)COC(=O)c1ncn[nH]1: 25.1
CC(=O)NN1C(=O)CC(=O)NC1=O: 0.0